## Computed conformers (gas phase, atoms numbered as in the SMILES, hydrogens last, ±0.1 kcal/mol)

### CN(C)CNC(=O)C(N)N

conformer	shape	ΔE (kcal/mol)
1	C1-N2-C4-N5 63°; N2-C4-N5-C6 98°; C4-N5-C6-O7 1°; N5-C6-C8-N9 24°; C6-C8-N9-H21 85°; hydrogen bond N5-H···N9 2.16 Å; hydrogen bond N10-H···O7 2.18 Å	0.00
2	C1-N2-C4-N5 -63°; N2-C4-N5-C6 -99°; C4-N5-C6-O7 -1°; N5-C6-C8-N9 21°; C6-C8-N9-H21 86°; hydrogen bond N5-H···N9 2.15 Å; hydrogen bond N10-H···O7 2.20 Å	0.10
3	C1-N2-C4-N5 -169°; N2-C4-N5-C6 -108°; C4-N5-C6-O7 -3°; N5-C6-C8-N9 20°; C6-C8-N9-H21 85°	0.98
4	C1-N2-C4-N5 -170°; N2-C4-N5-C6 -107°; C4-N5-C6-O7 -4°; N5-C6-C8-N9 153°; C6-C8-N9-H21 50°	2.27

### C=C/C=C(/c1ccc(F)cc1)C1CC1

conformer	shape	ΔE (kcal/mol)
1	C1-C2-C3-C4 -177°; C3-C4-C5-C6 33°; C3-C4-C12-C13 -66°	0.00
2	C1-C2-C3-C4 -179°; C3-C4-C5-C6 -100°; C3-C4-C12-C13 48°	3.21
3	C1-C2-C3-C4 -27°; C3-C4-C5-C6 -146°; C3-C4-C12-C13 -130°	3.67
4	C1-C2-C3-C4 -180°; C3-C4-C5-C6 -91°; C3-C4-C12-C13 36°	4.95